# Calculated proton affinities (isolated molecules, 298.15 K, ±0.5 kcal/mol)

## CS(=O)(=O)C=CCC#N

ion formed,atom,proton affinity (kcal/mol)
CS(=O)(=[OH+])C=CCC#N,O,193.5
CS(=O)(=O)C=CCC#[NH+],N,189.9

## CS(=O)(=O)C=CCl

ion formed,atom,proton affinity (kcal/mol)
CS(=O)(=[OH+])C=CCl,O,190.7